**Calculated geometry and vibrations of CS(=O)(=O)C(F)(F)[C@H]1CCC[C@H](OCc2cnccn2)[C@@H]1C(F)F, C14H18F4N2O3S (gas phase, Å, at the energy minimum)**

42
C14H18F4N2O3S
C 2.3882 2.4868 3.5378
S 2.2181 1.7277 1.9563
O 3.5056 1.5580 1.3609
O 1.1600 2.3842 1.2481
C 1.6237 0.0393 2.4074
F 0.3861 0.1989 2.9383
F 2.4260 -0.3641 3.4248
C 1.6796 -0.9670 1.2727
C 1.2872 -2.3707 1.7694
C -0.2205 -2.5892 1.8808
C -0.9427 -2.2291 0.5859
C -0.6382 -0.7964 0.1945
O -1.3217 -0.5047 -1.0162
C -1.6253 0.8670 -1.1606
C -2.2396 1.1065 -2.5083
C -2.4137 0.0953 -3.4513
N -2.9486 0.3324 -4.6511
C -3.3119 1.5908 -4.8933
C -3.1460 2.5984 -3.9501
N -2.6086 2.3649 -2.7550
C 0.8668 -0.5209 0.0400
C 1.4343 -1.1083 -1.2384
F 2.7183 -0.6891 -1.3941
F 1.4786 -2.4718 -1.2176
H 3.1638 1.9783 4.0998
H 1.4292 2.4565 4.0469
H 2.6725 3.5146 3.3229
H 2.7342 -0.9747 0.9893
H 1.7719 -2.5630 2.7257
H 1.6970 -3.0848 1.0576
H -0.4076 -3.6339 2.1284
H -0.6274 -1.9947 2.6997
H -2.0211 -2.3284 0.7077
H -0.6395 -2.8978 -0.2194
H -1.0155 -0.1341 0.9810
H -0.7325 1.4943 -1.0656
H -2.3279 1.1872 -0.3840
H -2.1169 -0.9185 -3.2287
H -3.7450 1.8026 -5.8614
H -3.4510 3.6144 -4.1620
H 0.9934 0.5532 -0.1027
H 0.8667 -0.8105 -2.1161

Vibrational wavenumbers, cm⁻¹: 10, 16, 25, 34, 48, 66, 85, 92, 102, 149, 152, 174, 185, 190, 209, 217, 236, 245, 256, 283, 309, 323, 331, 338, 364, 410, 432, 438, 464, 466, 491, 500, 516, 546, 563, 614, 634, 650, 674, 731, 757, 764, 788, 823, 848, 856, 874, 886, 922, 952, 965, 971, 978, 990, 1004, 1035, 1040, 1045, 1065, 1071, 1077, 1085, 1100, 1112, 1133, 1153, 1162, 1174, 1188, 1192, 1195, 1199, 1235, 1253, 1264, 1276, 1298, 1318, 1320, 1332, 1353, 1353, 1366, 1381, 1388, 1390, 1396, 1402, 1413, 1432, 1436, 1437, 1448, 1457, 1465, 1500, 1503, 1508, 1513, 1516, 1586, 1626, 3003, 3020, 3040, 3054, 3063, 3068, 3070, 3076, 3086, 3095, 3114, 3123, 3132, 3171, 3177, 3194, 3195, 3213
Zero-point energy: 855.5 kJ/mol
Entropy at 298.15 K (vibrations below 60 cm^-1 counted as 60): 663.0 J/(mol K)
Rotational constants (GHz): 0.356, 0.132, 0.117